# Computed bond lengths and angles (isolated molecules, atoms numbered as in the SMILES, hydrogens last)

## CC(C)(C)c1cc(C=O)on1

bond: length (Å)
C1-C2: 1.525
C2-C3: 1.531
C2-C4: 1.531
C2-C5: 1.505
C5:C6: 1.424
C6:C7: 1.356
C7-C8: 1.469
C8=O9: 1.209
C7:O10: 1.346
O10:N11: 1.387
N11:C5: 1.314

angle: value (degrees)
C1-C2-C3: 109.7
C1-C2-C4: 109.7
C1-C2-C5: 110.8
C3-C2-C4: 109.5
C3-C2-C5: 108.6
C4-C2-C5: 108.6
C2-C5-C6: 127.6
C2-C5-N11: 121.4
C6-C5-N11: 111.0
C5-C6-C7: 103.7
C6-C7-C8: 133.0
C6-C7-O10: 110.4
C8-C7-O10: 116.6
C7-C8-O9: 122.5

## C#CCC(=O)O/N=C/C(F)(F)F

bond: length (Å)
C1#C2: 1.203
C2-C3: 1.456
C3-C4: 1.513
C4=O5: 1.188
C4-O6: 1.387
O6-N7: 1.393
N7=C8: 1.269
C8-C9: 1.501
C9-F10: 1.336
C9-F11: 1.323
C9-F12: 1.336

angle: value (degrees)
C1-C2-C3: 178.9
C2-C3-C4: 111.6
C3-C4-O5: 126.9
C3-C4-O6: 116.4
O5-C4-O6: 116.7
C4-O6-N7: 113.8
O6-N7-C8: 109.6
N7-C8-C9: 118.1
C8-C9-F10: 109.8
C8-C9-F11: 113.0
C8-C9-F12: 109.8
F10-C9-F11: 108.3
F10-C9-F12: 107.4
F11-C9-F12: 108.3

## CC(C)C[C@H](S)Cl

bond: length (Å)
C1-C2: 1.524
C2-C3: 1.524
C2-C4: 1.527
C4-C5: 1.519
C5-S6: 1.802
C5-Cl7: 1.797

angle: value (degrees)
C1-C2-C3: 110.5
C1-C2-C4: 109.1
C3-C2-C4: 112.0
C2-C4-C5: 115.3
C4-C5-S6: 108.3
C4-C5-Cl7: 110.8
S6-C5-Cl7: 111.7

## S[C@H]1CCCC[C@H]1c1ccccc1

bond: length (Å)
S1-C2: 1.827
C2-C3: 1.529
C3-C4: 1.525
C4-C5: 1.525
C5-C6: 1.526
C6-C7: 1.526
C7-C8: 1.509
C8:C9: 1.394
C9:C10: 1.393
C10:C11: 1.389
C11:C12: 1.391
C12:C13: 1.389
C7-C2: 1.542
C13:C8: 1.397

angle: value (degrees)
S1-C2-C3: 108.1
S1-C2-C7: 113.7
C3-C2-C7: 110.3
C2-C3-C4: 112.4
C3-C4-C5: 110.8
C4-C5-C6: 111.1
C5-C6-C7: 110.8
C6-C7-C8: 114.8
C6-C7-C2: 111.2
C8-C7-C2: 111.6
C7-C8-C9: 122.8
C7-C8-C13: 118.9
C9-C8-C13: 118.3
C8-C9-C10: 120.7

## OCC[C@H]1O[C@H]2CCCC[C@]23NCC[C@H]13

bond: length (Å)
O1-C2: 1.414
C2-C3: 1.521
C3-C4: 1.513
C4-O5: 1.439
O5-C6: 1.422
C6-C7: 1.514
C7-C8: 1.524
C8-C9: 1.524
C9-C10: 1.521
C10-C11: 1.528
C11-N12: 1.473
N12-C13: 1.470
C13-C14: 1.530
C14-C15: 1.528
C15-C4: 1.537
C11-C6: 1.535
C15-C11: 1.552

angle: value (degrees)
O1-C2-C3: 113.0
C2-C3-C4: 113.3
C3-C4-O5: 109.1
C3-C4-C15: 115.5
O5-C4-C15: 105.5
C4-O5-C6: 105.6
O5-C6-C7: 111.1
O5-C6-C11: 103.2
C7-C6-C11: 116.4
C6-C7-C8: 113.1
C7-C8-C9: 110.1
C8-C9-C10: 109.6
C9-C10-C11: 112.8
C10-C11-N12: 111.3

## OCC[C@H]1O[C@H]2CCCC[C@@]23NCC[C@@H]13

bond: length (Å)
O1-C2: 1.414
C2-C3: 1.523
C3-C4: 1.514
C4-O5: 1.448
O5-C6: 1.420
C6-C7: 1.506
C7-C8: 1.535
C8-C9: 1.532
C9-C10: 1.532
C10-C11: 1.519
C11-N12: 1.472
N12-C13: 1.469
C13-C14: 1.549
C14-C15: 1.531
C15-C4: 1.564
C11-C6: 1.514
C15-C11: 1.538

angle: value (degrees)
O1-C2-C3: 113.0
C2-C3-C4: 112.9
C3-C4-O5: 108.4
C3-C4-C15: 117.4
O5-C4-C15: 106.8
C4-O5-C6: 105.7
O5-C6-C7: 115.3
O5-C6-C11: 103.1
C7-C6-C11: 112.9
C6-C7-C8: 106.7
C7-C8-C9: 112.7
C8-C9-C10: 112.5
C9-C10-C11: 108.8
C10-C11-N12: 110.4